Calculated positions (bohr) and forces (hartree/bohr, ±0.00018), distorted molecules. Atoms in the order of the SMILES, hydrogens last

## O=C[C@@H](/C=C/C(F)(F)F)OC(F)(F)F

Energy above the relaxed shape: 0.0697 hartree

Positions:
O1 0.439 -2.000 -5.397
C2 1.402 -1.596 -3.293
C3 0.601 0.479 -1.638
C4 -1.744 -0.388 -0.105
C5 -1.940 -0.564 2.153
C6 -4.439 -1.589 3.236
F7 -6.179 -1.992 1.487
F8 -5.153 0.163 4.862
F9 -3.922 -3.580 4.670
O10 2.661 0.991 0.306
C11 4.198 2.650 -0.416
F12 5.537 2.052 -2.607
F13 3.235 4.893 -0.647
F14 6.143 2.677 1.430
H15 3.102 -2.880 -2.996
H16 0.248 2.068 -2.581
H17 -3.248 -0.895 -1.536
H18 -0.488 -0.191 3.518

Forces:
O1 -0.0003 0.0187 0.0442
C2 0.0264 -0.0482 -0.0810
C3 0.0122 -0.0586 0.0996
C4 0.0239 0.0209 -0.2371
C5 -0.0404 -0.0373 0.1728
C6 0.0566 0.0287 0.0049
F7 -0.0018 -0.0084 0.0133
F8 -0.0296 0.0158 0.0087
F9 -0.0123 -0.0218 -0.0096
O10 -0.0730 -0.0585 -0.0149
C11 0.1161 0.0134 0.0089
F12 -0.0268 0.0107 0.0173
F13 -0.0004 0.0202 -0.0077
F14 -0.0340 0.0110 -0.0275
H15 -0.0175 0.0205 0.0213
H16 -0.0146 0.0653 -0.0411
H17 0.0139 0.0050 0.0237
H18 0.0016 0.0026 0.0043

## C[C@@H](O)[C@@H](O)C(N)=O

Energy above the relaxed shape: 0.0132 hartree

Positions:
C1 -1.129 -3.016 2.535
C2 -0.464 -1.546 0.116
O3 -2.578 -1.399 -1.582
C4 0.547 1.082 0.685
O5 2.429 0.959 2.620
C6 1.747 2.529 -1.479
N7 0.271 2.625 -3.592
O8 3.773 3.456 -1.187
H9 -1.843 -4.879 1.914
H10 0.355 -3.069 3.738
H11 -2.611 -1.908 3.493
H12 1.103 -2.495 -0.921
H13 -4.065 -1.118 -0.462
H14 -1.094 2.201 1.420
H15 3.740 1.993 1.947
H16 -1.274 1.466 -3.720
H17 1.064 3.323 -5.185

Forces:
C1 -0.0542 0.0151 -0.0555
C2 0.0223 -0.0110 -0.0074
O3 -0.0185 0.0032 0.0272
C4 -0.0063 0.0123 0.0373
O5 -0.0254 -0.0145 -0.0032
C6 -0.0559 -0.0274 -0.0167
N7 0.0059 0.0006 -0.0038
O8 0.0392 0.0226 -0.0048
H9 0.0042 0.0087 0.0109
H10 0.0489 -0.0084 0.0351
H11 -0.0008 -0.0081 -0.0016
H12 -0.0145 -0.0013 0.0042
H13 0.0213 -0.0043 -0.0211
H14 0.0094 -0.0032 -0.0059
H15 0.0154 0.0093 -0.0027
H16 0.0127 0.0074 0.0030
H17 -0.0036 -0.0013 0.0048